## Computed bond dissociation enthalpies (gas phase, 298.15 K, some bonds left out, machine-learned potential, ±2 kJ/mol)

### CON1CCOC(C(C)(C)C)C1

bond: radicals formed | bond dissociation enthalpy (kJ/mol)
C-O: [CH3] + CC(C)(C)C1CN([O])CCO1 | 228
N-O: C[O] + CC(C)(C)C1C[N]CCO1 | 230
C-C: CON1C[CH]OCC1 + C[C](C)C | 357
C-C: CON1CCOC([C](C)C)C1 + [CH3] | 365
C-H: [CH2]ON1CCOC(C(C)(C)C)C1 + [H] | 404
C-H: CON1[CH]COC(C(C)(C)C)C1 + [H] | 402
C-H: CON1C[CH]OC(C(C)(C)C)C1 + [H] | 406
C-H: CON1CCO[C](C(C)(C)C)C1 + [H] | 402
C-H: [CH2]C(C)(C)C1CN(OC)CCO1 + [H] | 427
C-H: CON1[CH]C(C(C)(C)C)OCC1 + [H] | 400

### CON1CCOC(C(C)=O)C1

C-O: [CH3] + CC(=O)C1CN([O])CCO1 | 233
N-O: C[O] + CC(=O)C1C[N]CCO1 | 232
C-C: CON1C[CH]OCC1 + C[C]=O | 339
C-C: CON1CCOC([C]=O)C1 + [CH3] | 362
C-H: [CH2]ON1CCOC(C(C)=O)C1 + [H] | 406
C-H: CON1[CH]COC(C(C)=O)C1 + [H] | 402
C-H: CON1C[CH]OC(C(C)=O)C1 + [H] | 408
C-H: [CH2]C(=O)C1CN(OC)CCO1 + [H] | 400
C-H: CON1[CH]C(C(C)=O)OCC1 + [H] | 402